Conformers, computed (isolated molecules, atoms numbered as in the SMILES, hydrogens last, ±0.1 kcal/mol):

C=C(C)[C@H]1CC[C@@H](c2ccccc2)C1=O

| conformer | shape | ΔE (kcal/mol) |
| --- | --- | --- |
| 1 | C1-C2-C4-C5 -11°; C6-C7-C8-C9 -113° | 0.00 |
| 2 | C1-C2-C4-C5 115°; C6-C7-C8-C9 -178° | 0.40 |
| 3 | C1-C2-C4-C5 -10°; C6-C7-C8-C9 -177° | 0.87 |
| 4 | C1-C2-C4-C5 -13°; C6-C7-C8-C9 -79° | 0.98 |
| 5 | C1-C2-C4-C5 -9°; C6-C7-C8-C9 -175° | 1.19 |

C=C(C)/C=C/CC1CCC1

| conformer | shape | ΔE (kcal/mol) |
| --- | --- | --- |
| 1 | C1-C2-C4-C5 179°; C4-C5-C6-C7 -115°; C5-C6-C7-C8 69° | 0.00 |
| 2 | C1-C2-C4-C5 180°; C4-C5-C6-C7 117°; C5-C6-C7-C8 66° | 0.14 |
| 3 | C1-C2-C4-C5 -180°; C4-C5-C6-C7 -113°; C5-C6-C7-C8 -53° | 0.77 |
| 4 | C1-C2-C4-C5 -180°; C4-C5-C6-C7 -117°; C5-C6-C7-C8 -73° | 0.96 |
| 5 | C1-C2-C4-C5 -179°; C4-C5-C6-C7 2°; C5-C6-C7-C8 74° | 1.11 |

CN(/C=C/C(=O)O)COC(F)(F)F

| conformer | shape | ΔE (kcal/mol) |
| --- | --- | --- |
| 1 | C1-N2-C3-C4 -8°; C3-C4-C5-O6 1°; C4-C5-O7-H19 180°; C1-N2-C8-O9 -71°; N2-C8-O9-C10 161° | 0.00 |
| 2 | C1-N2-C3-C4 -7°; C3-C4-C5-O6 2°; C4-C5-O7-H19 180°; C1-N2-C8-O9 -71°; N2-C8-O9-C10 178° | 0.05 |
| 3 | C1-N2-C3-C4 7°; C3-C4-C5-O6 179°; C4-C5-O7-H19 179°; C1-N2-C8-O9 72°; N2-C8-O9-C10 -168° | 0.57 |
| 4 | C1-N2-C3-C4 7°; C3-C4-C5-O6 179°; C4-C5-O7-H19 179°; C1-N2-C8-O9 72°; N2-C8-O9-C10 -177° | 0.60 |
| 5 | C1-N2-C3-C4 157°; C3-C4-C5-O6 -1°; C4-C5-O7-H19 -180°; C1-N2-C8-O9 -77°; N2-C8-O9-C10 -174° | 1.40 |

O=C(C[C@H]1C[C@H]1NO)c1ccccc1

| conformer | shape | ΔE (kcal/mol) |
| --- | --- | --- |
| 1 | O1-C2-C3-C4 96°; C2-C3-C4-C5 -157°; C5-C6-N7-O8 163°; C6-N7-O8-H22 -97°; O1-C2-C9-C10 -180°; hydrogen bond O8-H···O1 1.98 Å | 0.00 |
| 2 | O1-C2-C3-C4 -108°; C2-C3-C4-C5 -42°; C5-C6-N7-O8 157°; C6-N7-O8-H22 -111°; O1-C2-C9-C10 -165°; hydrogen bond O8-H···O1 1.93 Å | 1.46 |
| 3 | O1-C2-C3-C4 -64°; C2-C3-C4-C5 -159°; C5-C6-N7-O8 170°; C6-N7-O8-H22 -117°; O1-C2-C9-C10 3° | 1.94 |
| 4 | O1-C2-C3-C4 7°; C2-C3-C4-C5 -143°; C5-C6-N7-O8 -92°; C6-N7-O8-H22 121°; O1-C2-C9-C10 -4° | 2.02 |

CC(=O)OCC(=O)/C=C/C1CC1

| conformer | shape | ΔE (kcal/mol) |
| --- | --- | --- |
| 1 | C1-C2-O4-C5 171°; C2-O4-C5-C6 -74°; O4-C5-C6-O7 0°; C5-C6-C8-C9 179°; C8-C9-C10-C11 -147° | 0.00 |
| 2 | C1-C2-O4-C5 171°; C2-O4-C5-C6 -74°; O4-C5-C6-O7 0°; C5-C6-C8-C9 0°; C8-C9-C10-C11 8° | 1.93 |
| 3 | C1-C2-O4-C5 171°; C2-O4-C5-C6 -76°; O4-C5-C6-O7 1°; C5-C6-C8-C9 -1°; C8-C9-C10-C11 -9° | 1.99 |
| 4 | C1-C2-O4-C5 -180°; C2-O4-C5-C6 -174°; O4-C5-C6-O7 -160°; C5-C6-C8-C9 -178°; C8-C9-C10-C11 71° | 3.34 |
| 5 | C1-C2-O4-C5 178°; C2-O4-C5-C6 -61°; O4-C5-C6-O7 154°; C5-C6-C8-C9 -20°; C8-C9-C10-C11 -84° | 3.38 |

CC(=O)OCC(=O)/C=C\C1CC1

| conformer | shape | ΔE (kcal/mol) |
| --- | --- | --- |
| 1 | C1-C2-O4-C5 172°; C2-O4-C5-C6 -75°; O4-C5-C6-O7 -1°; C5-C6-C8-C9 179°; C8-C9-C10-C11 -146° | 0.00 |
| 2 | C1-C2-O4-C5 -178°; C2-O4-C5-C6 73°; O4-C5-C6-O7 -164°; C5-C6-C8-C9 -175°; C8-C9-C10-C11 -146° | 1.18 |
| 3 | C1-C2-O4-C5 171°; C2-O4-C5-C6 -77°; O4-C5-C6-O7 3°; C5-C6-C8-C9 -1°; C8-C9-C10-C11 -149° | 2.39 |
| 4 | C1-C2-O4-C5 170°; C2-O4-C5-C6 -74°; O4-C5-C6-O7 1°; C5-C6-C8-C9 176°; C8-C9-C10-C11 -35° | 4.04 |
| 5 | C1-C2-O4-C5 179°; C2-O4-C5-C6 -67°; O4-C5-C6-O7 159°; C5-C6-C8-C9 153°; C8-C9-C10-C11 -74° | 4.31 |